## Computed conformers (gas phase, atoms numbered as in the SMILES, hydrogens last, ±0.1 kcal/mol)

### c1[nH]nnc1CO[C@@]12CCCC[C@@H]1CC[C@@H]1O[C@@H]12

conformer: shape, ΔE (kcal/mol)
1: N4-C5-C6-O7 -175°; C5-C6-O7-C8 -159°; C6-O7-C8-C9 -178°, 0.00
2: N4-C5-C6-O7 172°; C5-C6-O7-C8 167°; C6-O7-C8-C9 46°, 0.29
3: N4-C5-C6-O7 110°; C5-C6-O7-C8 -154°; C6-O7-C8-C9 -178°, 1.03
4: N4-C5-C6-O7 71°; C5-C6-O7-C8 70°; C6-O7-C8-C9 38°, 2.59
5: N4-C5-C6-O7 58°; C5-C6-O7-C8 99°; C6-O7-C8-C9 180°, 2.63

### c1[nH]nnc1CO[C@@]12CCCC[C@@H]1CC[C@H]1O[C@@H]12

1: N4-C5-C6-O7 177°; C5-C6-O7-C8 162°; C6-O7-C8-C9 67°, 0.00
2: N4-C5-C6-O7 77°; C5-C6-O7-C8 63°; C6-O7-C8-C9 60°, 0.15
3: N4-C5-C6-O7 -180°; C5-C6-O7-C8 167°; C6-O7-C8-C9 64°, 1.59
4: N4-C5-C6-O7 -61°; C5-C6-O7-C8 -98°; C6-O7-C8-C9 67°, 1.72
5: N4-C5-C6-O7 75°; C5-C6-O7-C8 65°; C6-O7-C8-C9 58°, 2.05